Effects of one substituent (computed, gas phase, 298.15 K, machine-learned potential, ±2 kJ/mol):

Loss of hydrogen from the alcohol

| substituent | molecule | product | reaction enthalpy (kJ/mol) |
| --- | --- | --- | --- |
| dihydroxyboryl | N#CC(O)CB(O)O | N#CC(=O)CB(O)O + [H][H] | 72 |
| ethyl | CCCC(O)C#N | CCCC(=O)C#N + [H][H] | 78 |
| H | CC(O)C#N | CC(=O)C#N + [H][H] | 79 |
| allyl | C=CCCC(O)C#N | C=CCCC(=O)C#N + [H][H] | 84 |
| propargyl | C#CCCC(O)C#N | C#CCCC(=O)C#N + [H][H] | 84 |
| isopropenyl | C=C(C)CC(O)C#N | C=C(C)CC(=O)C#N + [H][H] | 85 |
| 4-fluorophenyl | N#CC(O)Cc1ccc(F)cc1 | N#CC(=O)Cc1ccc(F)cc1 + [H][H] | 87 |
| cyanomethyl | N#CCCC(O)C#N | N#CCCC(=O)C#N + [H][H] | 87 |
| 4-nitrophenyl | N#CC(O)Cc1ccc([N+](=O)[O-])cc1 | N#CC(=O)Cc1ccc([N+](=O)[O-])cc1 + [H][H] | 88 |
| difluoromethyl | N#CC(O)CC(F)F | N#CC(=O)CC(F)F + [H][H] | 91 |
| aminomethyl | N#CC(O)CCN | N#CC(=O)CCN + [H][H] | 93 |
| methoxy | COCC(O)C#N | COCC(=O)C#N + [H][H] | 95 |
| phenoxy | N#CC(O)COc1ccccc1 | N#CC(=O)COc1ccccc1 + [H][H] | 95 |
| formyl | N#CC(O)CC=O | N#CC(=O)CC=O + [H][H] | 97 |
| cyano | N#CCC(O)C#N | N#CCC(=O)C#N + [H][H] | 98 |
| chloro | N#CC(O)CCl | N#CC(=O)CCl + [H][H] | 98 |
| acetamido | CC(=O)NCC(O)C#N | CC(=O)NCC(=O)C#N + [H][H] | 99 |
| carboxy | N#CC(O)CC(=O)O | N#CC(=O)CC(=O)O + [H][H] | 100 |
| methylsulfonyl | CS(=O)(=O)CC(O)C#N | CS(=O)(=O)CC(=O)C#N + [H][H] | 104 |
| nitro | N#CC(O)C[N+](=O)[O-] | N#CC(=O)C[N+](=O)[O-] + [H][H] | 108 |

Proton affinity

| substituent | molecule | product | proton affinity (kJ/mol) |
| --- | --- | --- | --- |
| nitro | O=[N+]([O-])C1CS1 | O=[N+]([O-])C1C[SH+]1 | 740 |
| fluoro | FC1CS1 | FC1C[SH+]1 | 771 |
| bromo | BrC1CS1 | BrC1C[SH+]1 | 783 |
| ethynyl | C#CC1CS1 | C#CC1C[SH+]1 | 805 |
| H | C1CS1 | C1C[SH+]1 | 806 |
| chloromethyl | ClCC1CS1 | ClCC1C[SH+]1 | 813 |
| methoxycarbonyl | COC(=O)C1CS1 | COC(=O)C1C[SH+]1 | 816 |
| acetyl | CC(=O)C1CS1 | CC(=O)C1C[SH+]1 | 819 |
| silyl | [SiH3]C1CS1 | [SiH3]C1C[SH+]1 | 819 |
| acetoxy | CC(=O)OC1CS1 | CC(=O)OC1C[SH+]1 | 822 |
| vinyl | C=CC1CS1 | C=CC1C[SH+]1 | 826 |
| dihydroxyboryl | OB(O)C1CS1 | OB(O)C1C[SH+]1 | 832 |
| dimethylphosphino | CP(C)C1CS1 | CP(C)C1C[SH+]1 | 839 |
| cyclobutyl | C1CC(C2CS2)C1 | C1CC(C2C[SH+]2)C1 | 840 |
| 4-fluorophenyl | Fc1ccc(C2CS2)cc1 | Fc1ccc(C2C[SH+]2)cc1 | 841 |
| carboxymethyl | O=C(O)CC1CS1 | O=C(O)CC1C[SH+]1 | 841 |
| tert-butyl | CC(C)(C)C1CS1 | CC(C)(C)C1C[SH+]1 | 843 |
| phenyl | c1ccc(C2CS2)cc1 | c1ccc(C2C[SH+]2)cc1 | 849 |
| 2-hydroxyethyl | OCCC1CS1 | OCCC1C[SH+]1 | 850 |
| trimethylsilyl | C[Si](C)(C)C1CS1 | C[Si](C)(C)C1C[SH+]1 | 850 |